## Reaction enthalpies from bond strengths (computed, isolated molecules, 298.15 K, bond dissociation enthalpies in kcal/mol, machine-learned potential, ±0.4 kcal/mol)

OCc1cscn1 + [H][H] -> O + Cc1cscn1: ΔH -22.7 kcal/mol
  broken: O-C in OCc1cscn1 82.7, H-H in [H][H] 104.1
  formed: O-H in O 118.6, C-H in Cc1cscn1 90.9